# Acidities of Cc1ccc(CCN)cc1 (calculated, isolated molecules, 298.15 K, ±0.02 eV)

ion formed: atom, deprotonation enthalpy (eV)
- Cc1ccc(CC[NH-])cc1: N, 17.047